Calculated geometry and vibrations (gas phase, Å, at the energy minimum)

C#C[C@H]1CC[C@H]2C[C@H](SC)CC[C@@H]21, C12H18S

31
C12H18S
C 3.36 0.24 2.94
C 2.62 -0.30 2.17
C 1.68 -0.94 1.25
C 0.96 -2.19 1.84
C -0.48 -2.14 1.29
C -0.46 -1.04 0.23
C -1.77 -0.38 -0.13
C -1.54 0.80 -1.09
S -1.09 0.12 -2.72
C -1.30 1.59 -3.74
C -0.49 1.77 -0.55
C 0.82 1.09 -0.16
C 0.53 -0.04 0.81
H 4.03 0.71 3.62
H 2.23 -1.23 0.35
H 1.48 -3.10 1.55
H 0.98 -2.14 2.93
H -1.18 -1.85 2.09
H -0.82 -3.10 0.90
H -0.01 -1.45 -0.68
H -2.48 -1.08 -0.57
H -2.23 0.02 0.78
H -2.48 1.33 -1.24
H -2.31 1.98 -3.64
H -0.58 2.36 -3.48
H -1.14 1.29 -4.77
H -0.91 2.25 0.34
H -0.31 2.57 -1.27
H 1.51 1.81 0.28
H 1.30 0.68 -1.05
H 0.07 0.39 1.72

Vibrational wavenumbers, cm⁻¹: 40, 51, 69, 104, 121, 166, 179, 224, 245, 275, 313, 345, 371, 455, 466, 475, 532, 546, 588, 609, 639, 642, 734, 749, 780, 812, 871, 897, 904, 948, 959, 973, 980, 986, 999, 1047, 1063, 1071, 1102, 1115, 1124, 1150, 1156, 1198, 1219, 1226, 1247, 1270, 1292, 1304, 1312, 1322, 1326, 1335, 1350, 1356, 1370, 1378, 1384, 1411, 1415, 1473, 1484, 1490, 1493, 1495, 1499, 1515, 2169, 2980, 3001, 3014, 3016, 3031, 3034, 3040, 3042, 3044, 3072, 3077, 3079, 3084, 3097, 3123, 3126, 3144, 3465
Zero-point energy: 171.1 kcal/mol
Entropy at 298.15 K (vibrations below 60 cm^-1 counted as 60): 480.4 J/(mol K)
Rotational constants (GHz): 1.393, 0.411, 0.356

C#C[C@H]1CC[C@@H]2CC[C@H](S(N)(=O)=O)C[C@H]2[C@H]1CCCc1ncn[nH]1, C17H26N4O2S

50
C17H26N4O2S
C 3.71 -1.80 2.82
C 2.59 -1.37 2.65
C 1.25 -0.84 2.43
C 1.14 0.62 2.91
C -0.29 1.11 2.74
C -0.80 0.97 1.31
C -2.25 1.41 1.19
C -2.76 1.28 -0.24
C -2.57 -0.13 -0.82
S -3.84 -1.22 -0.20
N -3.63 -2.56 -1.14
O -5.10 -0.64 -0.53
O -3.55 -1.61 1.15
C -1.16 -0.65 -0.60
C -0.63 -0.48 0.83
C 0.82 -0.97 0.96
C 1.80 -0.27 0.00
C 2.14 -1.10 -1.23
C 2.97 -0.31 -2.24
C 2.22 0.87 -2.76
N 0.98 0.87 -3.22
C 0.77 2.18 -3.53
N 1.78 2.98 -3.29
N 2.70 2.12 -2.80
H 4.69 -2.18 2.98
H 0.55 -1.44 3.03
H 1.45 0.69 3.95
H 1.82 1.24 2.32
H -0.95 0.54 3.40
H -0.37 2.16 3.05
H -0.19 1.62 0.66
H -2.86 0.80 1.85
H -2.35 2.44 1.52
H -3.80 1.58 -0.32
H -2.18 1.95 -0.89
H -2.79 -0.11 -1.89
H -3.47 -3.38 -0.56
H -4.42 -2.69 -1.76
H -1.10 -1.70 -0.90
H -0.52 -0.10 -1.30
H -1.24 -1.10 1.49
H 0.83 -2.04 0.72
H 2.74 -0.05 0.53
H 1.39 0.69 -0.31
H 1.23 -1.44 -1.72
H 2.69 -1.99 -0.93
H 3.24 -0.95 -3.09
H 3.90 0.03 -1.79
H -0.15 2.54 -3.94
H 3.60 2.45 -2.51

Vibrational wavenumbers, cm⁻¹: 18, 23, 36, 46, 50, 57, 80, 91, 115, 140, 174, 190, 200, 205, 231, 244, 263, 269, 286, 300, 319, 323, 341, 375, 385, 401, 420, 452, 473, 494, 498, 512, 533, 545, 568, 612, 630, 637, 641, 647, 670, 682, 694, 720, 747, 776, 798, 838, 858, 882, 886, 904, 906, 907, 928, 962, 976, 977, 993, 1008, 1016, 1035, 1051, 1061, 1071, 1077, 1085, 1090, 1106, 1120, 1128, 1131, 1148, 1162, 1170, 1176, 1193, 1203, 1211, 1223, 1235, 1255, 1271, 1280, 1292, 1304, 1306, 1313, 1317, 1326, 1331, 1342, 1346, 1349, 1363, 1377, 1381, 1382, 1388, 1393, 1396, 1398, 1413, 1420, 1424, 1430, 1481, 1487, 1489, 1491, 1495, 1499, 1503, 1509, 1521, 1591, 1593, 2164, 2984, 3009, 3013, 3018, 3028, 3029, 3031, 3035, 3036, 3038, 3040, 3050, 3064, 3067, 3068, 3081, 3082, 3087, 3089, 3101, 3106, 3268, 3461, 3535, 3646, 3670
Zero-point energy: 268.6 kcal/mol
Entropy at 298.15 K (vibrations below 60 cm^-1 counted as 60): 661.4 J/(mol K)
Rotational constants (GHz): 0.255, 0.170, 0.127

C#C[C@H]1CC[C@@H]2CC[C@H](S(N)(=O)=O)C[C@@H]2[C@H]1CCCc1ncn[nH]1, C17H26N4O2S

50
C17H26N4O2S
C -4.42 -0.79 0.15
C -3.36 -0.76 -0.42
C -2.06 -0.71 -1.11
C -2.16 0.12 -2.39
C -2.42 1.58 -2.07
C -1.35 2.16 -1.16
C -0.02 2.37 -1.89
C 0.99 3.09 -1.01
C 1.20 2.41 0.34
S 2.40 1.09 0.23
N 3.80 1.93 0.01
O 2.22 0.30 -0.94
O 2.45 0.46 1.52
C -0.12 1.98 1.01
C -1.17 1.31 0.11
C -0.94 -0.18 -0.19
C -0.85 -1.00 1.11
C -0.78 -2.51 0.93
C 0.53 -3.01 0.29
C 1.57 -3.33 1.31
N 1.80 -4.53 1.81
C 2.78 -4.30 2.72
N 3.17 -3.04 2.82
N 2.37 -2.43 1.91
H -5.36 -0.82 0.64
H -1.81 -1.73 -1.39
H -2.96 -0.28 -3.02
H -1.23 0.01 -2.94
H -3.39 1.67 -1.58
H -2.48 2.17 -2.99
H -1.68 3.15 -0.83
H -0.19 2.95 -2.79
H 0.40 1.41 -2.21
H 1.94 3.22 -1.52
H 0.61 4.10 -0.79
H 1.71 3.09 1.03
H 4.36 1.95 0.86
H 4.31 1.56 -0.78
H -0.56 2.91 1.37
H 0.10 1.38 1.89
H -2.11 1.36 0.67
H -0.01 -0.30 -0.75
H 0.03 -0.68 1.68
H -1.72 -0.76 1.73
H -0.90 -3.00 1.90
H -1.63 -2.85 0.33
H 0.92 -2.27 -0.42
H 0.35 -3.93 -0.26
H 3.23 -5.07 3.32
H 2.44 -1.44 1.76

Vibrational wavenumbers, cm⁻¹: 18, 36, 58, 69, 74, 76, 92, 102, 118, 142, 161, 178, 188, 204, 236, 255, 274, 277, 290, 331, 339, 351, 368, 383, 388, 431, 434, 438, 462, 484, 491, 523, 548, 583, 625, 638, 645, 647, 651, 665, 671, 677, 728, 742, 757, 790, 820, 842, 857, 862, 876, 890, 902, 906, 916, 935, 952, 968, 982, 991, 1015, 1023, 1046, 1061, 1065, 1070, 1091, 1099, 1103, 1114, 1124, 1129, 1138, 1139, 1168, 1184, 1190, 1202, 1210, 1215, 1232, 1250, 1263, 1284, 1293, 1304, 1310, 1320, 1324, 1336, 1342, 1354, 1358, 1361, 1368, 1375, 1377, 1381, 1383, 1388, 1391, 1402, 1405, 1415, 1427, 1443, 1486, 1490, 1492, 1494, 1496, 1499, 1504, 1511, 1519, 1594, 1601, 2162, 2986, 3007, 3029, 3032, 3032, 3034, 3038, 3044, 3050, 3051, 3058, 3058, 3071, 3075, 3083, 3086, 3091, 3098, 3106, 3115, 3116, 3267, 3460, 3532, 3552, 3643
Zero-point energy: 269.3 kcal/mol
Entropy at 298.15 K (vibrations below 60 cm^-1 counted as 60): 649.4 J/(mol K)
Rotational constants (GHz): 0.296, 0.195, 0.132

C#C[C@H]1CC[C@H]2CCC[C@H]21, C10H14

24
C10H14
C -1.38 1.34 3.05
C -1.23 1.21 1.86
C -1.02 1.07 0.42
C 0.22 1.79 -0.12
C 0.33 1.22 -1.54
C 0.02 -0.28 -1.36
C 1.26 -1.15 -1.11
C 0.81 -2.15 -0.05
C -0.02 -1.29 0.88
C -0.83 -0.39 -0.06
H -1.53 1.45 4.09
H -1.89 1.49 -0.09
H 0.12 2.87 -0.09
H 1.09 1.51 0.47
H 1.30 1.39 -1.99
H -0.42 1.69 -2.17
H -0.53 -0.67 -2.22
H 2.06 -0.52 -0.69
H 1.65 -1.60 -2.02
H 1.64 -2.66 0.45
H 0.18 -2.92 -0.52
H -0.66 -1.85 1.57
H 0.64 -0.68 1.50
H -1.80 -0.85 -0.26

Vibrational wavenumbers, cm⁻¹: 77, 125, 157, 203, 288, 328, 377, 454, 497, 527, 572, 617, 640, 643, 684, 780, 805, 870, 905, 914, 924, 936, 966, 997, 1024, 1033, 1046, 1074, 1088, 1131, 1138, 1204, 1212, 1226, 1238, 1275, 1299, 1306, 1318, 1323, 1334, 1341, 1350, 1361, 1370, 1377, 1491, 1493, 1498, 1506, 1515, 2168, 3025, 3030, 3036, 3040, 3042, 3052, 3062, 3077, 3093, 3097, 3100, 3111, 3115, 3463
Zero-point energy: 134.9 kcal/mol
Entropy at 298.15 K (vibrations below 60 cm^-1 counted as 60): 384.0 J/(mol K)
Rotational constants (GHz): 2.177, 1.174, 0.868

C#C[C@H]1CC[C@H]2CCC[C@@H]21, C10H14

24
C10H14
C -3.67 0.46 0.86
C -2.63 0.42 0.24
C -1.36 0.39 -0.48
C -0.77 1.81 -0.77
C 0.77 1.71 -0.56
C 1.00 0.21 -0.49
C 2.14 -0.48 0.24
C 1.55 -1.89 0.56
C 0.01 -1.79 0.34
C -0.22 -0.29 0.27
H -4.58 0.48 1.39
H -1.51 -0.14 -1.42
H -1.21 2.54 -0.09
H -1.02 2.12 -1.78
H 1.33 2.21 -1.34
H 1.05 2.16 0.40
H 0.94 -0.21 -1.50
H 2.36 0.06 1.17
H 3.06 -0.54 -0.33
H 1.78 -2.18 1.59
H 1.98 -2.65 -0.09
H -0.56 -2.28 1.13
H -0.27 -2.25 -0.61
H -0.17 0.13 1.28

Vibrational wavenumbers, cm⁻¹: 65, 92, 117, 159, 224, 296, 350, 460, 476, 524, 555, 603, 638, 641, 649, 760, 781, 857, 897, 918, 937, 959, 973, 989, 1011, 1032, 1079, 1100, 1137, 1143, 1163, 1192, 1227, 1238, 1253, 1269, 1287, 1301, 1306, 1317, 1321, 1328, 1350, 1366, 1403, 1412, 1491, 1494, 1503, 1514, 1520, 2169, 2980, 3000, 3035, 3042, 3044, 3047, 3065, 3070, 3093, 3100, 3105, 3118, 3122, 3463
Zero-point energy: 134.6 kcal/mol
Entropy at 298.15 K (vibrations below 60 cm^-1 counted as 60): 396.7 J/(mol K)
Rotational constants (GHz): 2.253, 1.049, 0.770

C#C[C@H]1CC[C@@H]2CCC[C@H]21, C10H14

24
C10H14
C 0.09 -3.26 0.58
C 0.58 -2.16 0.69
C 1.17 -0.83 0.79
C 2.10 -0.51 -0.44
C 1.32 0.50 -1.34
C -0.10 0.41 -0.81
C -1.14 1.52 -0.89
C -2.06 1.23 0.34
C -1.30 0.21 1.24
C 0.11 0.27 0.69
H -0.34 -4.23 0.50
H 1.74 -0.78 1.72
H 3.04 -0.08 -0.10
H 2.33 -1.42 -0.98
H 1.42 0.26 -2.39
H 1.70 1.51 -1.19
H -0.55 -0.52 -1.15
H -0.64 2.49 -0.77
H -1.69 1.55 -1.82
H -3.01 0.82 0.01
H -2.27 2.15 0.88
H -1.70 -0.79 1.10
H -1.38 0.46 2.29
H 0.59 1.20 1.03

Vibrational wavenumbers, cm⁻¹: 58, 84, 127, 173, 219, 302, 364, 418, 469, 561, 590, 636, 640, 644, 734, 766, 783, 827, 864, 901, 921, 948, 970, 981, 1000, 1026, 1075, 1100, 1134, 1143, 1170, 1184, 1216, 1233, 1253, 1271, 1287, 1296, 1305, 1321, 1324, 1330, 1353, 1374, 1396, 1408, 1491, 1494, 1504, 1512, 1521, 2164, 2988, 3006, 3038, 3042, 3054, 3064, 3065, 3075, 3091, 3100, 3104, 3118, 3123, 3462
Zero-point energy: 134.7 kcal/mol
Entropy at 298.15 K (vibrations below 60 cm^-1 counted as 60): 395.4 J/(mol K)
Rotational constants (GHz): 1.977, 1.220, 0.900